Acidities, computed (isolated molecules, 298.15 K, ±0.6 kcal/mol)

**CP(C)(=O)c1cccc(C(N)=O)c1**

ion formed,atom,deprotonation enthalpy (kcal/mol)
CP(C)(=O)c1cccc(C([NH-])=O)c1,N,347.3

**CP(C)(=O)c1cccc(CC#N)c1**

ion formed,atom,deprotonation enthalpy (kcal/mol)
CP(C)(=O)c1cccc([CH-]C#N)c1,C,343.1

**CP(C)(=O)c1cccc(CC(=O)O)c1**

ion formed,atom,deprotonation enthalpy (kcal/mol)
CP(C)(=O)c1cccc(CC(=O)[O-])c1,O,333.9
CP(C)(=O)c1cccc([CH-]C(=O)O)c1,C,341.4